Calculated enthalpies of homolysis (isolated molecules, 298.15 K, some bonds left out, ±2 kJ/mol)

**CC(=O)ON1CCOCC1**

bond	radicals formed	enthalpy of homolysis (kJ/mol)
C-H	[CH2]C(=O)ON1CCOCC1 + [H]	409
C-H	CC(=O)ON1C[CH]OCC1 + [H]	404
C-H	CC(=O)ON1[CH]COCC1 + [H]	400
C-C	[CH3] + O=[C]ON1CCOCC1	383
C-O	C[C]=O + [O]N1CCOCC1	278
N-O	CC([O])=O + C1COCC[N]1	224

**BrN1CCN(c2ccccc2)CC1**

bond	radicals formed	enthalpy of homolysis (kJ/mol)
C-H	BrN1CCN(c2cc[c]cc2)CC1 + [H]	475
C-H	BrN1CCN(c2c[c]ccc2)CC1 + [H]	470
C-H	BrN1CCN(c2[c]cccc2)CC1 + [H]	466
C-N	BrN1CC[N]CC1 + [c]1ccccc1	401
C-H	BrN1C[CH]N(c2ccccc2)CC1 + [H]	381
Br-N	[Br] + c1ccc(N2CC[N]CC2)cc1	205

**O=C(C=CCCO)Cc1ccncc1**

bond	radicals formed	enthalpy of homolysis (kJ/mol)
C-H	O=C(C=CCCO)Cc1[c]cncc1 + [H]	473
C-H	O=C([C]=CCCO)Cc1ccncc1 + [H]	452
C-H	O=C(C=[C]CCO)Cc1ccncc1 + [H]	448
C-H	O=C(C=CCCO)Cc1c[c]ncc1 + [H]	448
O-H	[O]CCC=CC(=O)Cc1ccncc1 + [H]	442
C-C	[CH]=CC(=O)Cc1ccncc1 + [CH2]CO	428
C-C	O=[C]Cc1ccncc1 + [CH]=CCCO	407
C-C	[CH2]C(=O)C=CCCO + [c]1ccncc1	403
C-O	[CH2]CC=CC(=O)Cc1ccncc1 + [OH]	398
C-H	O=C(C=CC[CH]O)Cc1ccncc1 + [H]	389
C-H	O=C([CH]c1ccncc1)C=CCCO + [H]	360
C-H	O=C(C=C[CH]CO)Cc1ccncc1 + [H]	354
C-C	O=[C]C=CCCO + [CH2]c1ccncc1	301
C-C	[CH2]C=CC(=O)Cc1ccncc1 + [CH2]O	293

**CCCNC(=O)C(N)C1CCC1**

bond	radicals formed	enthalpy of homolysis (kJ/mol)
N-H	CCC[N]C(=O)C(N)C1CCC1 + [H]	454
C-H	[CH2]CCNC(=O)C(N)C1CCC1 + [H]	423
N-H	CCCNC(=O)C([NH])C1CCC1 + [H]	420
C-H	CCCNC(=O)C(N)C1C[CH]C1 + [H]	418
C-H	C[CH]CNC(=O)C(N)C1CCC1 + [H]	416
C-H	CCCNC(=O)C(N)C1[CH]CC1 + [H]	414
C-N	CCC[NH] + NC([C]=O)C1CCC1	410
C-N	[CH2]CC + [NH]C(=O)C(N)C1CCC1	410
C-H	CCCNC(=O)C(N)[C]1CCC1 + [H]	409
C-H	CC[CH]NC(=O)C(N)C1CCC1 + [H]	389
C-C	[CH3] + [CH2]CNC(=O)C(N)C1CCC1	376
C-H	CCCNC(=O)[C](N)C1CCC1 + [H]	355
C-C	CCCN[C]=O + N[CH]C1CCC1	344
C-N	CCCNC(=O)[CH]C1CCC1 + [NH2]	343
C-C	[CH2]C + [CH2]NC(=O)C(N)C1CCC1	341
C-C	CCCNC(=O)[CH]N + [CH]1CCC1	331

**CC(C)(CC(F)F)c1nc[nH]c1C#N**

bond	radicals formed	enthalpy of homolysis (kJ/mol)
C-C	CC(C)(CC(F)F)c1[c][nH]cn1 + [C]#N	582
C-F	CC(C)(C[CH]F)c1nc[nH]c1C#N + [F]	503
C-H	CC(C)(CC(F)F)c1n[c][nH]c1C#N + [H]	489
C-C	C[C](C)CC(F)F + N#Cc1[c]nc[nH]1	448
C-H	[CH2]C(C)(CC(F)F)c1nc[nH]c1C#N + [H]	432
C-H	CC(C)([CH]C(F)F)c1nc[nH]c1C#N + [H]	424
C-H	CC(C)(C[C](F)F)c1nc[nH]c1C#N + [H]	420
C-C	[CH2]C(C)(C)c1nc[nH]c1C#N + F[CH]F	400
N-H	CC(C)(CC(F)F)C1=C(C#N)[N]C=N1 + [H]	399
C-C	C[C](C)c1nc[nH]c1C#N + [CH2]C(F)F	318
C-C	[CH3] + C[C](CC(F)F)c1nc[nH]c1C#N	309